Calculated enthalpies of homolysis (gas phase, 298.15 K, some bonds left out, machine-learned potential, ±0.03 eV)

**C=CC=C(C(=O)C(F)(F)F)c1ccc(N)cc1**

bond	radicals formed	enthalpy of homolysis (eV)
C-F	C=CC=C(C(=O)[C](F)F)c1ccc(N)cc1 + fluorine atom, [F]	5.114
C-C	vinyl radical, [CH]=C + [CH]=C(C(=O)C(F)(F)F)c1ccc(N)cc1	5.097
C-C	C=CC=[C]C(=O)C(F)(F)F + Nc1cc[c]cc1	5.084
C-H	C=CC=C(C(=O)C(F)(F)F)c1c[c]c(N)cc1 + hydrogen atom, [H]	4.917
C-H	C=CC=C(C(=O)C(F)(F)F)c1[c]cc(N)cc1 + hydrogen atom, [H]	4.889
C-H	[CH]=CC=C(C(=O)C(F)(F)F)c1ccc(N)cc1 + hydrogen atom, [H]	4.858
C-N	C=CC=C(C(=O)C(F)(F)F)c1cc[c]cc1 + amino radical, [NH2]	4.547
C-H	C=C[C]=C(C(=O)C(F)(F)F)c1ccc(N)cc1 + hydrogen atom, [H]	4.413
C-H	C=[C]C=C(C(=O)C(F)(F)F)c1ccc(N)cc1 + hydrogen atom, [H]	4.133
C-C	C=CC=[C]c1ccc(N)cc1 + O=[C]C(F)(F)F	3.985
N-H	C=CC=C(C(=O)C(F)(F)F)c1ccc([NH])cc1 + hydrogen atom, [H]	3.950
C-C	C=CC=C([C]=O)c1ccc(N)cc1 + F[C](F)F	3.566

**C=CC=C(C(=O)C(F)F)c1ccc(Cl)cc1**

bond	radicals formed	enthalpy of homolysis (eV)
C-C	vinyl radical, [CH]=C + [CH]=C(C(=O)C(F)F)c1ccc(Cl)cc1	5.105
C-C	C=CC=[C]C(=O)C(F)F + Clc1cc[c]cc1	5.042
C-H	C=CC=C(C(=O)C(F)F)c1c[c]c(Cl)cc1 + hydrogen atom, [H]	4.967
C-H	C=CC=C(C(=O)C(F)F)c1[c]cc(Cl)cc1 + hydrogen atom, [H]	4.921
C-H	[CH]=CC=C(C(=O)C(F)F)c1ccc(Cl)cc1 + hydrogen atom, [H]	4.862
C-F	C=CC=C(C(=O)[CH]F)c1ccc(Cl)cc1 + fluorine atom, [F]	4.707
C-H	C=C[C]=C(C(=O)C(F)F)c1ccc(Cl)cc1 + hydrogen atom, [H]	4.428
C-Cl	C=CC=C(C(=O)C(F)F)c1cc[c]cc1 + chlorine atom, [Cl]	4.209
C-H	C=[C]C=C(C(=O)C(F)F)c1ccc(Cl)cc1 + hydrogen atom, [H]	4.181
C-H	C=CC=C(C(=O)[C](F)F)c1ccc(Cl)cc1 + hydrogen atom, [H]	4.134
C-C	C=CC=[C]c1ccc(Cl)cc1 + O=[C]C(F)F	3.951
C-C	C=CC=C([C]=O)c1ccc(Cl)cc1 + F[CH]F	3.492

**C=CC=C(C(=O)C(F)F)c1ccco1**

bond	radicals formed	enthalpy of homolysis (eV)
C-C	C=CC=[C]C(=O)C(F)F + [c]1ccco1	5.395
C-H	C=CC=C(C(=O)C(F)F)c1c[c]co1 + hydrogen atom, [H]	5.209
C-H	C=CC=C(C(=O)C(F)F)c1cc[c]o1 + hydrogen atom, [H]	5.194
C-H	C=CC=C(C(=O)C(F)F)c1[c]cco1 + hydrogen atom, [H]	5.175
C-C	vinyl radical, [CH]=C + [CH]=C(C(=O)C(F)F)c1ccco1	5.069
C-H	[CH]=CC=C(C(=O)C(F)F)c1ccco1 + hydrogen atom, [H]	4.888
C-F	C=CC=C(C(=O)[CH]F)c1ccco1 + fluorine atom, [F]	4.689
C-H	C=C[C]=C(C(=O)C(F)F)c1ccco1 + hydrogen atom, [H]	4.402
C-H	C=CC=C(C(=O)[C](F)F)c1ccco1 + hydrogen atom, [H]	4.089
C-H	C=[C]C=C(C(=O)C(F)F)c1ccco1 + hydrogen atom, [H]	4.041
C-C	C=CC=[C]c1ccco1 + O=[C]C(F)F	3.920
C-C	C=CC=C([C]=O)c1ccco1 + F[CH]F	3.412

**C=CC=C(C(=O)C(N)=O)C(C)(C)C**

bond	radicals formed	enthalpy of homolysis (eV)
C-C	vinyl radical, [CH]=C + [CH]=C(C(=O)C(N)=O)C(C)(C)C	4.859
C-H	[CH]=CC=C(C(=O)C(N)=O)C(C)(C)C + hydrogen atom, [H]	4.853
C-H	[CH2]C(C)(C)C(=CC=C)C(=O)C(N)=O + hydrogen atom, [H]	4.426
C-N	C=CC=C(C(=O)[C]=O)C(C)(C)C + amino radical, [NH2]	4.345
C-H	C=[C]C=C(C(=O)C(N)=O)C(C)(C)C + hydrogen atom, [H]	4.230
C-H	C=C[C]=C(C(=O)C(N)=O)C(C)(C)C + hydrogen atom, [H]	4.226
C-C	C=CC=[C]C(C)(C)C + NC(=O)[C]=O	4.033
C-C	C=CC=[C]C(=O)C(N)=O + tert-butyl radical, C[C](C)C	4.021
C-C	C=CC=C([C]=O)C(C)(C)C + N[C]=O	3.203
C-C	C=CC=C([C](C)C)C(=O)C(N)=O + methyl radical, [CH3]	2.992

**C=CC=C(C(=O)C(N)=O)c1ccncc1**

bond	radicals formed	enthalpy of homolysis (eV)
C-C	vinyl radical, [CH]=C + [CH]=C(C(=O)C(N)=O)c1ccncc1	5.049
N-H	C=CC=C(C(=O)C([NH])=O)c1ccncc1 + hydrogen atom, [H]	5.027
C-H	C=CC=C(C(=O)C(N)=O)c1[c]cncc1 + hydrogen atom, [H]	4.928
C-C	C=CC=[C]C(=O)C(N)=O + [c]1ccncc1	4.906
C-H	[CH]=CC=C(C(=O)C(N)=O)c1ccncc1 + hydrogen atom, [H]	4.885
C-H	C=CC=C(C(=O)C(N)=O)c1c[c]ncc1 + hydrogen atom, [H]	4.649
C-H	C=C[C]=C(C(=O)C(N)=O)c1ccncc1 + hydrogen atom, [H]	4.420
C-N	C=CC=C(C(=O)[C]=O)c1ccncc1 + amino radical, [NH2]	4.231
C-H	C=[C]C=C(C(=O)C(N)=O)c1ccncc1 + hydrogen atom, [H]	4.137
C-C	C=CC=[C]c1ccncc1 + NC(=O)[C]=O	3.989
C-C	C=CC=C([C]=O)c1ccncc1 + N[C]=O	3.344

**C=CC=C(C(=O)C1CC1)[Si](C)(C)C**

bond	radicals formed	enthalpy of homolysis (eV)
C-H	[CH]=CC=C(C(=O)C1CC1)[Si](C)(C)C + hydrogen atom, [H]	4.850
C-C	vinyl radical, [CH]=C + [CH]=C(C(=O)C1CC1)[Si](C)(C)C	4.763
C-H	C=CC=C(C(=O)C1[CH]C1)[Si](C)(C)C + hydrogen atom, [H]	4.738
C-H	C=CC=C(C(=O)[C]1CC1)[Si](C)(C)C + hydrogen atom, [H]	4.564
C-Si	C=CC=[C]C(=O)C1CC1 + C[Si](C)C	4.386
C-H	[CH2][Si](C)(C)C(=CC=C)C(=O)C1CC1 + hydrogen atom, [H]	4.378
C-H	C=[C]C=C(C(=O)C1CC1)[Si](C)(C)C + hydrogen atom, [H]	4.239
C-H	C=C[C]=C(C(=O)C1CC1)[Si](C)(C)C + hydrogen atom, [H]	4.108
C-C	C=CC=C([C]=O)[Si](C)(C)C + [CH]1CC1	4.001
C-Si	C=CC=C(C(=O)C1CC1)[Si](C)C + methyl radical, [CH3]	3.949
C-C	C=CC=[C][Si](C)(C)C + O=[C]C1CC1	3.835

**C=CC=C(C(=O)C1CCC1)C1CO1**

bond	radicals formed	enthalpy of homolysis (eV)
C-C	vinyl radical, [CH]=C + [CH]=C(C(=O)C1CCC1)C1CO1	5.066
C-H	[CH]=CC=C(C(=O)C1CCC1)C1CO1 + hydrogen atom, [H]	4.842
C-C	C=CC=[C]C(=O)C1CCC1 + [CH]1CO1	4.611
C-H	C=CC=C(C(=O)C1CCC1)C1[CH]O1 + hydrogen atom, [H]	4.541
C-H	C=C[C]=C(C(=O)C1CCC1)C1CO1 + hydrogen atom, [H]	4.366
C-H	C=CC=C(C(=O)C1C[CH]C1)C1CO1 + hydrogen atom, [H]	4.343
C-H	C=CC=C(C(=O)C1[CH]CC1)C1CO1 + hydrogen atom, [H]	4.337
C-H	C=[C]C=C(C(=O)C1CCC1)C1CO1 + hydrogen atom, [H]	4.220
C-C	C=CC=[C]C1CO1 + O=[C]C1CCC1	4.102
C-H	C=CC=C(C(=O)[C]1CCC1)C1CO1 + hydrogen atom, [H]	3.970
C-H	C=CC=C([C]1CO1)C(=O)C1CCC1 + hydrogen atom, [H]	3.767
C-C	C=CC=C([C]=O)C1CO1 + [CH]1CCC1	3.635

**C=CC=C(C(=O)C1CCC1)S(C)(=O)=O**

bond	radicals formed	enthalpy of homolysis (eV)
C-C	vinyl radical, [CH]=C + [CH]=C(C(=O)C1CCC1)S(C)(=O)=O	4.978
C-H	[CH]=CC=C(C(=O)C1CCC1)S(C)(=O)=O + hydrogen atom, [H]	4.873
C-H	[CH2]S(=O)(=O)C(=CC=C)C(=O)C1CCC1 + hydrogen atom, [H]	4.524
C-H	C=CC=C(C(=O)C1C[CH]C1)S(C)(=O)=O + hydrogen atom, [H]	4.373
C-H	C=CC=C(C(=O)C1[CH]CC1)S(C)(=O)=O + hydrogen atom, [H]	4.358
C-H	C=C[C]=C(C(=O)C1CCC1)S(C)(=O)=O + hydrogen atom, [H]	4.341
C-H	C=[C]C=C(C(=O)C1CCC1)S(C)(=O)=O + hydrogen atom, [H]	4.335
C-C	C=CC=[C]S(C)(=O)=O + O=[C]C1CCC1	4.123
C-H	C=CC=C(C(=O)[C]1CCC1)S(C)(=O)=O + hydrogen atom, [H]	3.834
C-C	C=CC=C([C]=O)S(C)(=O)=O + [CH]1CCC1	3.651
C-S	C=CC=[C]C(=O)C1CCC1 + C[S](=O)=O	3.396
C-S	C=CC=C(C(=O)C1CCC1)[S](=O)=O + methyl radical, [CH3]	3.165